**Reaction thermochemistry (calculated, gas phase, 298.15 K, from a machine-learned potential, ±3 kJ/mol)**

reaction                                                                            type                                ΔH (kJ/mol)  Gibbs energy of reaction (kJ/mol)
C#CCc1cc(=O)cco1 + chlorine (ClCl) → C#CCc1cc(=O)c(Cl)co1 + hydrogen chloride (Cl)  chlorination of the aromatic ring   -108         -106
C#CCc1cc(=O)cco1 + chlorine (ClCl) → C#CC(Cl)c1cc(=O)cco1 + hydrogen chloride (Cl)  chlorination of a saturated carbon  -96          -93
C#Cc1cc(=O)cco1 + methane (C) → acetylene (C#C) + Cc1cc(=O)cco1                     exchange of groups with methane     8            7
C#Cc1cc(=O)cco1 + chlorine (ClCl) → C#Cc1cc(=O)c(Cl)co1 + hydrogen chloride (Cl)    chlorination of the aromatic ring   -107         -105